Isomers, calculated (gas phase, 298.15 K)

C6H8O3 (±0.008 eV):

| isomer | ΔH relative to the lowest isomer listed (eV) |
| --- | --- |
| O=C(O)/C(=C\O)C1CC1 | 0.000 |
| O=C(O)/C(=C/O)C1CC1 | 0.195 |

C8H6N2 (±0.02 eV):

| isomer | ΔH relative to the lowest isomer listed (eV) |
| --- | --- |
| C=Cc1cccc(C#N)n1 | 0.000 |
| C=Cc1ccncc1C#N | 0.026 |
| C=Cc1cncc(C#N)c1 | 0.057 |
| C=Cc1cnccc1C#N | 0.082 |
| C#CCc1cc(C#C)[nH]n1 | 3.052 |